Isomers, calculated (gas phase, 298.15 K):

C5H7FO2 (±0.008 eV)

{"isomer": "CC(=O)C[C@@H]1O[C@H]1F", "enthalpy_above_the_lowest_of_these_ev": 0.028}
{"isomer": "CC(=O)C[C@@H]1O[C@@H]1F", "enthalpy_above_the_lowest_of_these_ev": 0.000}

C7H10O5 (±0.01 eV)

{"isomer": "COC/C=C\\C(=O)OCC(=O)O", "enthalpy_above_the_lowest_of_these_ev": 0.041}
{"isomer": "COC/C=C/C(=O)OCC(=O)O", "enthalpy_above_the_lowest_of_these_ev": 0.000}

C14H15ClN2 (±0.03 eV)

{"isomer": "NC[C@@H](Cc1ccc(Cl)cc1)c1ccncc1", "enthalpy_above_the_lowest_of_these_ev": 0.294}
{"isomer": "Nc1ccc([C@@H](Cl)CCc2ccncc2)cc1", "enthalpy_above_the_lowest_of_these_ev": 0.000}

C13H15ClO2 (±0.011 eV)

{"isomer": "C=CO[C@@H](/C=C\\COC)c1ccc(Cl)cc1", "enthalpy_above_the_lowest_of_these_ev": 0.064}
{"isomer": "C=CO[C@@H](/C=C/COC)c1ccc(Cl)cc1", "enthalpy_above_the_lowest_of_these_ev": 0.000}

C8H14BNO3 (±0.01 eV)

{"isomer": "OCC#C[C@@H]1CCC[C@H](B(O)O)N1", "enthalpy_above_the_lowest_of_these_ev": 0.095}
{"isomer": "OCC#C[C@@H]1CCC[C@@H](B(O)O)N1", "enthalpy_above_the_lowest_of_these_ev": 0.000}

C8H9N5 (±0.02 eV)

{"isomer": "c1ccc(CNc2nn[nH]n2)cc1", "enthalpy_above_the_lowest_of_these_ev": 1.584}
{"isomer": "CN(C)c1nnc2cccnc2n1", "enthalpy_above_the_lowest_of_these_ev": 1.421}
{"isomer": "NCc1nc(N)cc2ncncc12", "enthalpy_above_the_lowest_of_these_ev": 0.000}